# Acidities (calculated, gas phase, 298.15 K, from a machine-learned potential, ±0.5 kcal/mol)

## CN(C)CC(=O)OC[N+](=O)[O-]

{"ion_formed": "CN(C)CC(=O)O[CH-][N+](=O)[O-]", "atom": "C", "deprotonation_enthalpy_kcal_per_mol": 348.8}
{"ion_formed": "CN(C)[CH-]C(=O)OC[N+](=O)[O-]", "atom": "C", "deprotonation_enthalpy_kcal_per_mol": 353.9}

## CN(C)CC(=O)OCc1ccccc1

{"ion_formed": "CN(C)[CH-]C(=O)OCc1ccccc1", "atom": "C", "deprotonation_enthalpy_kcal_per_mol": 365.7}

## CN(C)COC(=O)CC#N

{"ion_formed": "CN(C)COC(=O)[CH-]C#N", "atom": "C", "deprotonation_enthalpy_kcal_per_mol": 339.5}

## CN(C)COC(=O)CC(C)(C)C

{"ion_formed": "CN(C)COC(=O)[CH-]C(C)(C)C", "atom": "C", "deprotonation_enthalpy_kcal_per_mol": 368.8}

## CN(C)COC(=O)CC1CC1

{"ion_formed": "CN(C)COC(=O)[CH-]C1CC1", "atom": "C", "deprotonation_enthalpy_kcal_per_mol": 366.8}

## CN(C)COC(=O)CCc1ccccc1

{"ion_formed": "CN(C)COC(=O)[CH-]Cc1ccccc1", "atom": "C", "deprotonation_enthalpy_kcal_per_mol": 368.2}

## CN(C)COC(=O)CCl

{"ion_formed": "CN(C)COC(=O)[CH-]Cl", "atom": "C", "deprotonation_enthalpy_kcal_per_mol": 360.7}

## CN(C)COC(=O)CN

{"ion_formed": "CN(C)COC(=O)[CH-]N", "atom": "C", "deprotonation_enthalpy_kcal_per_mol": 371.0}
{"ion_formed": "CN(C)COC(=O)C[NH-]", "atom": "N", "deprotonation_enthalpy_kcal_per_mol": 386.4}